**Reaction enthalpies from bond strengths (calculated, gas phase, 298.15 K, bond dissociation enthalpies in kJ/mol, machine-learned potential, ±2 kJ/mol)**

CC(C)(C)CC=NC[N+](=O)[O-] + water, O → O=[N+]([O-])CO + CC(C)(C)CC=N: ΔH 29.8 kJ/mol
  broken: C-N in CC(C)(C)CC=NC[N+](=O)[O-] 310.2, O-H in water, O 496.4
  formed: C-O in O=[N+]([O-])CO 403.9, N-H in CC(C)(C)CC=N 372.9

CC(C)(C)CC=NCc1ccccc1 + hydrogen bromide, Br → BrCc1ccccc1 + CC(C)(C)CC=N: ΔH 7.5 kJ/mol
  broken: C-N in CC(C)(C)CC=NCc1ccccc1 260.5, Br-H in hydrogen bromide, Br 364.7
  formed: C-Br in BrCc1ccccc1 244.8, N-H in CC(C)(C)CC=N 372.9

CC(C)(C)CN=CCBr + water, O → OCBr + C=NCC(C)(C)C: ΔH 67.8 kJ/mol
  broken: C-C in CC(C)(C)CN=CCBr 374.0, O-H in water, O 496.4
  formed: C-O in OCBr 397.4, C-H in C=NCC(C)(C)C 405.2